**Deprotonation enthalpies of OCCc1cc[nH]n1 (calculated, gas phase, 298.15 K, machine-learned potential, ±0.5 kcal/mol)**

ion formed: atom | deprotonation enthalpy (kcal/mol)
OCCc1cc[n-]n1: N | 345.6
[O-]CCc1cc[nH]n1: O | 375.4